Computed proton affinities (isolated molecules, 298.15 K, ±0.5 kcal/mol)

**COC=COP(=O)(O)O**

| ion formed | atom | proton affinity (kcal/mol) |
| --- | --- | --- |
| COC=COP(O)(O)=[OH+] | O | 209.1 |
| COC=C[OH+]P(=O)(O)O | O | 179.7 |
| COC=COP(=O)(O)[OH2+] | O | 176.7 |

**CSC(N)C(=O)OCC#N**

| ion formed | atom | proton affinity (kcal/mol) |
| --- | --- | --- |
| CSC([NH3+])C(=O)OCC#N | N | 212.3 |
| C[SH+]C(N)C(=O)OCC#N | S | 201.7 |
| CSC(N)C(=[OH+])OCC#N | O | 197.9 |

**COC(=O)c1ccc([N+](=O)[O-])[nH]1**

| ion formed | atom | proton affinity (kcal/mol) |
| --- | --- | --- |
| COC(=[OH+])c1ccc([N+](=O)[O-])[nH]1 | O | 193.8 |
| C[OH+]C(=O)c1ccc([N+](=O)[O-])[nH]1 | O | 171.3 |

**C=C(c1cc(C(C)(C)CC)[nH]n1)N(C)CCO**

| ion formed | atom | proton affinity (kcal/mol) |
| --- | --- | --- |
| C=C(c1cc(C(C)(C)CC)[nH]n1)[NH+](C)CCO | N | 239.9 |
| C=C(c1cc(C(C)(C)CC)[nH][nH+]1)N(C)CCO | N | 238.7 |

**COCNC(=S)Nc1ccc(C(F)(F)F)cc1**

| ion formed | atom | proton affinity (kcal/mol) |
| --- | --- | --- |
| COCNC(=[SH+])Nc1ccc(C(F)(F)F)cc1 | S | 219.8 |

**CC(=O)OCNC(=O)CCN**

| ion formed | atom | proton affinity (kcal/mol) |
| --- | --- | --- |
| CC(=O)OCNC(=O)CC[NH3+] | N | 230.7 |
| CC(=O)OCNC(=[OH+])CCN | O | 225.4 |

**CC(C)(C)C(Cl)CCO**

| ion formed | atom | proton affinity (kcal/mol) |
| --- | --- | --- |
| CC(C)(C)C(Cl)CC[OH2+] | O | 197.1 |

**C=NC(=O)Cc1ccc([N+](=O)[O-])cc1**

| ion formed | atom | proton affinity (kcal/mol) |
| --- | --- | --- |
| C=[NH+]C(=O)Cc1ccc([N+](=O)[O-])cc1 | N | 204.9 |
| C=NC(=[OH+])Cc1ccc([N+](=O)[O-])cc1 | O | 198.1 |

**CC(C)(C)c1ccc(N)o1**

| ion formed | atom | proton affinity (kcal/mol) |
| --- | --- | --- |
| CC(C)(C)c1ccc([NH3+])o1 | N | 207.2 |

**NNC1CNCS1**

| ion formed | atom | proton affinity (kcal/mol) |
| --- | --- | --- |
| NNC1C[NH2+]CS1 | N | 227.0 |
| N[NH2+]C1CNCS1 | N | 220.2 |
| [NH3+]NC1CNCS1 | N | 217.0 |

**C=CCOCC(F)(F)F**

| ion formed | atom | proton affinity (kcal/mol) |
| --- | --- | --- |
| C=CC[OH+]CC(F)(F)F | O | 184.7 |

**CC(=O)C1CCN(O)C1**

| ion formed | atom | proton affinity (kcal/mol) |
| --- | --- | --- |
| CC(=O)C1CC[NH+](O)C1 | N | 225.0 |
| CC(=[OH+])C1CCN(O)C1 | O | 213.6 |